**Electron affinities of radicals (computed, gas phase, 298.15 K, machine-learned potential, ±2 kJ/mol)**

radical: anion | electron affinity (kJ/mol)
C=C[CH]C(=O)OOC: C=C[CH-]C(=O)OOC | 188
C#CC1COC(=O)[C]1S: C#CC1COC(=O)[C-]1S | 199
N#C[CH]C=CC=O: N#C[CH-]C=CC=O | 268
C#CC1COC(=O)C1[S]: C#CC1COC(=O)C1[S-] | 282
[C]#CC1COC(=O)C1S: [C-]#CC1COC(=O)C1S | 369